**Enthalpies of homolysis (computed, isolated molecules, 298.15 K, ±2 kJ/mol)**

N#CC1CCC(F)C1:

bond: radicals formed | enthalpy of homolysis (kJ/mol)
- C-C: [C]#N + FC1C[CH]CC1 | 491
- C-F: N#CC1C[CH]CC1 + fluorine atom, [F] | 469
- C-H: N#CC1[CH]C(F)CC1 + hydrogen atom, [H] | 417
- C-H: N#CC1CC[C](F)C1 + hydrogen atom, [H] | 415
- C-H: N#CC1[CH]CC(F)C1 + hydrogen atom, [H] | 410
- C-H: N#CC1C[CH]C(F)C1 + hydrogen atom, [H] | 409
- C-H: N#C[C]1CCC(F)C1 + hydrogen atom, [H] | 370

N#CC1CCC(c2ccc([N+](=O)[O-])cc2)C1:

- C-C: [C]#N + O=[N+]([O-])c1ccc(C2C[CH]CC2)cc1 | 492
- C-H: N#CC1CCC(c2c[c]c([N+](=O)[O-])cc2)C1 + hydrogen atom, [H] | 483
- C-H: N#CC1CCC(c2[c]cc([N+](=O)[O-])cc2)C1 + hydrogen atom, [H] | 474
- C-C: N#CC1C[CH]CC1 + O=[N+]([O-])c1cc[c]cc1 | 420
- C-H: N#CC1[CH]CC(c2ccc([N+](=O)[O-])cc2)C1 + hydrogen atom, [H] | 412
- C-H: N#CC1[CH]C(c2ccc([N+](=O)[O-])cc2)CC1 + hydrogen atom, [H] | 409
- C-H: N#CC1C[CH]C(c2ccc([N+](=O)[O-])cc2)C1 + hydrogen atom, [H] | 407
- C-H: N#C[C]1CCC(c2ccc([N+](=O)[O-])cc2)C1 + hydrogen atom, [H] | 375
- C-H: N#CC1CC[C](c2ccc([N+](=O)[O-])cc2)C1 + hydrogen atom, [H] | 348
- C-N: N#CC1CCC(c2cc[c]cc2)C1 + O=[N+][O-] | 310

N#CCC1CCC(S)C1:

- C-C: [C]#N + [CH2]C1CCC(S)C1 | 510
- C-H: N#CCC1[CH]CC(S)C1 + hydrogen atom, [H] | 407
- C-H: N#CCC1[CH]C(S)CC1 + hydrogen atom, [H] | 405
- C-H: N#CC[C]1CCC(S)C1 + hydrogen atom, [H] | 403
- C-H: N#CCC1C[CH]C(S)C1 + hydrogen atom, [H] | 402
- C-H: N#C[CH]C1CCC(S)C1 + hydrogen atom, [H] | 393
- C-H: N#CCC1CC[C](S)C1 + hydrogen atom, [H] | 382
- S-H: N#CCC1CCC([S])C1 + hydrogen atom, [H] | 366
- C-C: [CH2]C#N + SC1C[CH]CC1 | 338
- C-S: N#CCC1C[CH]CC1 + sulfanyl radical, [SH] | 301

cyanomethylcyclopentane, N#CCC1CCCC1:

- C-C: [C]#N + [CH2]C1CCCC1 | 509
- C-H: N#CCC1[CH]CCC1 + hydrogen atom, [H] | 404
- C-H: N#CCC1C[CH]CC1 + hydrogen atom, [H] | 403
- C-H: N#CC[C]1CCCC1 + hydrogen atom, [H] | 402
- C-H: N#C[CH]C1CCCC1 + hydrogen atom, [H] | 388
- C-C: [CH2]C#N + [CH]1CCCC1 | 337

N#Cc1ccc(C2CCC(C=O)C2)cc1:

- C-C: [C]#N + O=CC1CCC(c2cc[c]cc2)C1 | 564
- C-H: N#Cc1[c]cc(C2CCC(C=O)C2)cc1 + hydrogen atom, [H] | 478
- C-H: N#Cc1c[c]c(C2CCC(C=O)C2)cc1 + hydrogen atom, [H] | 473
- C-C: N#Cc1cc[c]cc1 + O=CC1C[CH]CC1 | 425
- C-H: N#Cc1ccc(C2[CH]CC(C=O)C2)cc1 + hydrogen atom, [H] | 412
- C-H: N#Cc1ccc(C2C[CH]C(C=O)C2)cc1 + hydrogen atom, [H] | 407
- C-H: N#Cc1ccc(C2[CH]C(C=O)CC2)cc1 + hydrogen atom, [H] | 407
- C-H: N#Cc1ccc(C2CCC([C]=O)C2)cc1 + hydrogen atom, [H] | 376
- C-H: N#Cc1ccc(C2CC[C](C=O)C2)cc1 + hydrogen atom, [H] | 365
- C-H: N#Cc1ccc([C]2CCC(C=O)C2)cc1 + hydrogen atom, [H] | 351
- C-C: N#Cc1ccc(C2C[CH]CC2)cc1 + formyl radical, [CH]=O | 341

N#Cc1ccc(C2CCC(CO)C2)cc1:

- C-C: [C]#N + OCC1CCC(c2cc[c]cc2)C1 | 566
- C-H: N#Cc1[c]cc(C2CCC(CO)C2)cc1 + hydrogen atom, [H] | 477
- C-H: N#Cc1c[c]c(C2CCC(CO)C2)cc1 + hydrogen atom, [H] | 473
- O-H: N#Cc1ccc(C2CCC(C[O])C2)cc1 + hydrogen atom, [H] | 440
- C-C: N#Cc1cc[c]cc1 + OCC1C[CH]CC1 | 423
- C-H: N#Cc1ccc(C2C[CH]C(CO)C2)cc1 + hydrogen atom, [H] | 410
- C-H: N#Cc1ccc(C2[CH]CC(CO)C2)cc1 + hydrogen atom, [H] | 405
- C-H: N#Cc1ccc(C2[CH]C(CO)CC2)cc1 + hydrogen atom, [H] | 405
- C-H: N#Cc1ccc(C2CC[C](CO)C2)cc1 + hydrogen atom, [H] | 404
- C-H: N#Cc1ccc(C2CCC([CH]O)C2)cc1 + hydrogen atom, [H] | 399
- C-O: [CH2]C1CCC(c2ccc(C#N)cc2)C1 + hydroxyl radical, [OH] | 397
- C-C: N#Cc1ccc(C2C[CH]CC2)cc1 + [CH2]O | 351
- C-H: N#Cc1ccc([C]2CCC(CO)C2)cc1 + hydrogen atom, [H] | 345

(4-cyanophenyl)cyclopentane, N#Cc1ccc(C2CCCC2)cc1:

- C-C: [C]#N + [c]1ccc(C2CCCC2)cc1 | 563
- C-H: N#Cc1[c]cc(C2CCCC2)cc1 + hydrogen atom, [H] | 478
- C-H: N#Cc1c[c]c(C2CCCC2)cc1 + hydrogen atom, [H] | 471
- C-C: N#Cc1cc[c]cc1 + [CH]1CCCC1 | 420
- C-H: N#Cc1ccc(C2[CH]CCC2)cc1 + hydrogen atom, [H] | 405
- C-H: N#Cc1ccc(C2C[CH]CC2)cc1 + hydrogen atom, [H] | 403
- C-H: N#Cc1ccc([C]2CCCC2)cc1 + hydrogen atom, [H] | 343

NC(=O)C1CCC(C(=O)O)C1:

- N-H: [NH]C(=O)C1CCC(C(=O)O)C1 + hydrogen atom, [H] | 474
- C-O: NC(=O)C1CCC([C]=O)C1 + hydroxyl radical, [OH] | 463
- O-H: NC(=O)C1CCC(C([O])=O)C1 + hydrogen atom, [H] | 463
- C-N: amino radical, [NH2] + O=[C]C1CCC(C(=O)O)C1 | 420
- C-H: NC(=O)C1[CH]CC(C(=O)O)C1 + hydrogen atom, [H] | 413
- C-H: NC(=O)C1C[CH]C(C(=O)O)C1 + hydrogen atom, [H] | 411
- C-H: NC(=O)C1[CH]C(C(=O)O)CC1 + hydrogen atom, [H] | 406
- C-C: NC(=O)C1C[CH]CC1 + O=[C]O | 386
- C-H: NC(=O)[C]1CCC(C(=O)O)C1 + hydrogen atom, [H] | 385
- C-H: NC(=O)C1CC[C](C(=O)O)C1 + hydrogen atom, [H] | 381
- C-C: N[C]=O + O=C(O)C1C[CH]CC1 | 361